A relaxed molecule: calculated positions (Å); atoms in the order of the SMILES, hydrogens last

## C=C(C)/C=C\C=N/O

Angles: C1–C2–C3 120°, C1–C2–C4 118°, C3–C2–C4 122°, C2–C4–C5 132°, C4–C5–C6 128°, C5–C6–N7 126°, C6–N7–O8 112°

C4=C5 Z: C2 and C6 on the same side
C6=N7 Z: C5 and O8 on the same side

atom,x (Å),y (Å),z (Å)
C1,-1.715,0.301,-2.175
C2,-0.719,0.214,-1.277
C3,0.692,0.526,-1.685
C4,-1.069,-0.189,0.083
C5,-0.318,-0.356,1.194
C6,1.111,-0.167,1.351
N7,1.780,-0.338,2.437
O8,0.963,-0.743,3.500
H9,-2.737,0.080,-1.900
H10,-1.525,0.594,-3.197
H11,1.347,-0.331,-1.527
H12,0.726,0.788,-2.739
H13,1.093,1.362,-1.113
H14,-2.128,-0.387,0.208
H15,-0.834,-0.666,2.090
H16,1.737,0.146,0.531
H17,1.597,-0.835,4.213